Reaction thermochemistry (calculated, isolated molecules, 298.15 K, from a machine-learned potential, ±0.03 eV):

reaction: ΔH (eV), ΔG (eV)
CC(=O)NN1CC([N+](=O)[O-])CC1=O + chlorine (ClCl) ⇌ CC(=O)NN1C(=O)CC([N+](=O)[O-])C1Cl + hydrogen chloride (Cl): -1.216, -1.199